# Acidities (calculated, isolated molecules, 298.15 K, from a machine-learned potential, ±0.02 eV)

## O=P(O)(O)OC=CS

ion formed	atom	deprotonation enthalpy (eV)
O=P([O-])(O)OC=CS	O	13.827
O=P(O)(O)OC=C[S-]	S	13.907

## CS(=O)C(=O)CCC(=O)Br

ion formed	atom	deprotonation enthalpy (eV)
CS(=O)C(=O)[CH-]CC(=O)Br	C	14.496
CS(=O)C(=O)C[CH-]C(=O)Br	C	14.584
[CH2-]S(=O)C(=O)CCC(=O)Br	C	15.526